Reaction energies, calculated (isolated molecules, 298.15 K, ±0.9 kcal/mol):

reaction: type, ΔH (kcal/mol)
CC(C)C1CC(c2ccccc2)C(=O)O1 + ClCl → CC(CCl)C1CC(c2ccccc2)C(=O)O1 + Cl: chlorination of a saturated carbon, -28.1
CC(C)C1CC(c2ccccc2)C(=O)O1 + C → CC1CC(c2ccccc2)C(=O)O1 + CCC: exchange of groups with methane, 4.7
CC(C)C1CC(c2ccccc2)OC1=O + ClCl → CC(C)C1CC(c2cccc(Cl)c2)OC1=O + Cl: chlorination of the aromatic ring, -29.3
CC(C)C1CC(c2ccccc2)OC1=O + O[N+](=O)[O-] → CC(C)C1CC(c2cccc([N+](=O)[O-])c2)OC1=O + O: nitration of the aromatic ring with nitric acid, -30.3